Conformers of C/C=C/CCC (computed, isolated molecules, atoms numbered as in the SMILES, hydrogens last, machine-learned potential, ±0.4 kJ/mol):

| conformer | shape | energy above the lowest (kJ/mol) |
| --- | --- | --- |
| 1 | C2-C3-C4-C5 118°; C3-C4-C5-C6 179° | 0.00 |
| 2 | C2-C3-C4-C5 -119°; C3-C4-C5-C6 65° | 0.25 |
| 3 | C2-C3-C4-C5 0°; C3-C4-C5-C6 -180° | 1.76 |
| 4 | C2-C3-C4-C5 -114°; C3-C4-C5-C6 -64° | 2.41 |
| 5 | C2-C3-C4-C5 -11°; C3-C4-C5-C6 -71° | 5.39 |

18
C/C=C/CCC conformer 1, 0.00 kJ/mol
C -1.490 0.736 2.799
C -0.614 0.872 1.594
C -0.813 0.239 0.438
C 0.073 0.359 -0.762
C 0.721 -0.968 -1.151
C 1.606 -0.838 -2.381
H -0.926 0.363 3.654
H -1.911 1.699 3.089
H -2.313 0.049 2.606
H 0.240 1.537 1.680
H -1.664 -0.432 0.350
H -0.508 0.725 -1.615
H 0.849 1.102 -0.568
H -0.061 -1.710 -1.332
H 1.307 -1.336 -0.307
H 2.067 -1.789 -2.645
H 2.405 -0.117 -2.207
H 1.031 -0.493 -3.241

18
C/C=C/CCC conformer 2, 0.25 kJ/mol
C -1.324 -1.954 -1.666
C -1.200 -0.935 -0.579
C -0.171 -0.847 0.263
C -0.034 0.174 1.350
C 1.202 1.060 1.177
C 1.137 1.921 -0.076
H -1.412 -1.477 -2.643
H -2.216 -2.567 -1.530
H -0.457 -2.613 -1.685
H -2.014 -0.222 -0.479
H 0.647 -1.556 0.161
H 0.030 -0.335 2.315
H -0.930 0.797 1.377
H 1.304 1.698 2.057
H 2.093 0.428 1.146
H 2.019 2.554 -0.168
H 0.260 2.569 -0.052
H 1.066 1.305 -0.971

18
C/C=C/CCC conformer 3, 1.76 kJ/mol
C -2.361 2.043 -0.057
C -1.164 1.152 0.060
C -1.037 -0.012 -0.578
C 0.135 -0.945 -0.500
C 1.274 -0.502 0.403
C 2.417 -1.507 0.409
H -2.083 3.026 -0.440
H -2.830 2.200 0.915
H -3.103 1.613 -0.729
H -0.367 1.495 0.709
H -1.851 -0.332 -1.223
H 0.522 -1.105 -1.512
H -0.222 -1.927 -0.171
H 1.643 0.471 0.073
H 0.900 -0.364 1.420
H 3.229 -1.184 1.058
H 2.823 -1.640 -0.595
H 2.076 -2.482 0.759

18
C/C=C/CCC conformer 4, 2.41 kJ/mol
C -2.159 -1.382 1.568
C -1.317 -1.201 0.345
C -0.711 -0.064 0.002
C 0.147 0.099 -1.216
C 1.619 0.364 -0.891
C 1.847 1.676 -0.153
H -1.744 -2.156 2.215
H -3.170 -1.694 1.306
H -2.223 -0.458 2.139
H -1.201 -2.066 -0.302
H -0.832 0.802 0.645
H -0.231 0.930 -1.819
H 0.066 -0.801 -1.828
H 2.003 -0.466 -0.294
H 2.187 0.371 -1.823
H 2.909 1.852 0.018
H 1.353 1.679 0.817
H 1.458 2.517 -0.729